**Computed isomers (isolated molecules, 298.15 K, machine-learned potential, ±1.2 kJ/mol)**

C8H11NO3:

isomer: relative enthalpy (kJ/mol)
- C=C(C)[C@@H]1C(=O)NC(=O)[C@H]1OC: 0.0
- C=C(C)[C@@H]1C(=O)NC(=O)[C@@H]1OC: 5.0

C3H8BClO2:

- CC[C@@H](Cl)B(O)O: 0.0
- OB(O)CCCCl: 8.5

C9H8N6O3:

- O=C(Nc1nccnc1O/C=N\O)c1cn[nH]c1: 0.0
- O=C(Nc1nccnc1O/C=N/O)c1cn[nH]c1: 7.9

C17H15N:

- Cc1ccc(/C=C/Cc2ccc(C#N)cc2)cc1: 0.0
- Cc1ccc(/C=C\Cc2ccc(C#N)cc2)cc1: 6.4